Proton affinities, calculated (gas phase, 298.15 K, ±1.9 kJ/mol)

O=C(CCl)NCC(F)(F)F:

{"ion_formed": "[OH+]=C(CCl)NCC(F)(F)F", "atom": "O", "proton_affinity_kj_per_mol": 829}

O=C(CCl)NCC1CC1:

{"ion_formed": "[OH+]=C(CCl)NCC1CC1", "atom": "O", "proton_affinity_kj_per_mol": 879}

O=C(CCl)NCCO:

{"ion_formed": "OCCNC(=[OH+])CCl", "atom": "O", "proton_affinity_kj_per_mol": 880}

O=C(CCl)NCF:

{"ion_formed": "[OH+]=C(CCl)NCF", "atom": "O", "proton_affinity_kj_per_mol": 826}

O=C(CCl)NCO:

{"ion_formed": "OCNC(=[OH+])CCl", "atom": "O", "proton_affinity_kj_per_mol": 842}

O=C(CCl)NCS:

{"ion_formed": "[OH+]=C(CCl)NCS", "atom": "O", "proton_affinity_kj_per_mol": 848}

O=C(CCl)NC[N+](=O)[O-]:

{"ion_formed": "O=[N+]([O-])CNC(=[OH+])CCl", "atom": "O", "proton_affinity_kj_per_mol": 817}

O=C(CCl)NCc1ccccc1:

{"ion_formed": "[OH+]=C(CCl)NCc1ccccc1", "atom": "O", "proton_affinity_kj_per_mol": 877}

O=C(CF)NCBr:

{"ion_formed": "[OH+]=C(CF)NCBr", "atom": "O", "proton_affinity_kj_per_mol": 829}

O=C(CF)NCCO:

{"ion_formed": "OCCNC(=[OH+])CF", "atom": "O", "proton_affinity_kj_per_mol": 900}

O=C(CF)NCCc1ccccc1:

{"ion_formed": "[OH+]=C(CF)NCCc1ccccc1", "atom": "O", "proton_affinity_kj_per_mol": 897}

O=C(CF)NCF:

{"ion_formed": "[OH+]=C(CF)NCF", "atom": "O", "proton_affinity_kj_per_mol": 821}